Relaxed molecules: calculated positions (nm); atoms in no particular order

22
C9H9NO2S
H -0.1240 0.1945 -0.1896
C 0.0241 0.3317 -0.0983
O 0.1463 -0.2381 -0.1776
H 0.1441 0.4289 0.0584
O -0.1392 -0.1021 0.2159
H 0.0332 -0.2670 0.1343
H -0.2653 0.0991 0.1413
C -0.1978 0.0701 0.0610
S -0.0070 0.2580 0.1442
C -0.0291 -0.1134 0.0065
C -0.0751 0.2298 -0.1001
N 0.2080 -0.3862 -0.0183
H 0.2010 -0.4176 0.0765
H -0.2570 0.0452 -0.0273
C -0.1231 -0.0543 0.1056
H 0.2750 -0.4287 -0.0797
C 0.1358 -0.2808 -0.0642
H -0.0188 -0.0678 -0.0910
H 0.0596 0.3833 -0.1861
C 0.0425 -0.2220 0.0362
C 0.0699 0.3571 0.0277
C -0.1032 0.1804 0.0243

Bonds of each atom but hydrogen, with their lengths:
C2: C11 0.1422, H19 0.1079, C21 0.1365
O3: C17 0.1216
O5: C15 0.1213
C8: H7 0.1088, H14 0.1092, C15 0.1518, C22 0.1499
S9: C21 0.1712, C22 0.1722
C10: C15 0.1488, H18 0.1081, C20 0.1334
C11: H1 0.1079, C2 0.1422, C22 0.1368
N12: H13 0.1001, H16 0.1003, C17 0.1358
C15: O5 0.1213, C8 0.1518, C10 0.1488
C17: O3 0.1216, N12 0.1358, C20 0.1491
C20: H6 0.1083, C10 0.1334, C17 0.1491
C21: C2 0.1365, H4 0.1077, S9 0.1712
C22: C8 0.1499, S9 0.1722, C11 0.1368

Double bonds: O3=C17, O5=C15, C10=C20
Aromatic bonds: C2:C11, C2:C21, S9:C21, S9:C22, C11:C22

SMILES: NC(=O)/C=C/C(=O)Cc1cccs1

Atoms in the order of the SMILES: N12, C17, O3, C20, C10, C15, O5, C8, C22, C11, C2, C21, S9

---

15
C4H8O3
C -0.1804 0.1092 0.0262
O 0.1220 -0.1421 0.1346
C 0.1020 -0.0455 -0.1458
O -0.0686 0.0917 -0.0585
C 0.0023 -0.0259 -0.0330
H -0.0657 -0.1119 -0.0279
C 0.0762 -0.0198 0.1000
H 0.0483 -0.0535 -0.2399
H 0.1606 -0.1357 -0.1300
H -0.1500 0.1206 0.1304
O 0.0944 0.0783 0.1666
H 0.1699 -0.1307 0.2176
H 0.1686 0.0404 -0.1508
H -0.2494 0.0249 0.0172
H -0.2303 0.2000 -0.0063

Bonds of each atom but hydrogen, with their lengths:
C1: O4 0.1413, H10 0.1091, H14 0.1093, H15 0.1086
O2: C7 0.1351, H12 0.0965
C3: C5 0.1518, H8 0.1086, H9 0.1087, H13 0.1088
O4: C1 0.1413, C5 0.1397
C5: C3 0.1518, O4 0.1397, H6 0.1098, C7 0.1523
C7: O2 0.1351, C5 0.1523, O11 0.1200
O11: C7 0.1200

Double bond: C7=O11

SMILES: CO[C@@H](C)C(=O)O

Atoms in the order of the SMILES: C1, O4, C5, C3, C7, O11, O2